## Heats of reaction, calculated (isolated molecules, 298.15 K, ±0.9 kcal/mol)

reaction	reaction enthalpy (kcal/mol)
C#CCCC(OC)(OC)c1ccccc1 + ClCl ⇌ C#CCCC(OC)(OC)c1cccc(Cl)c1 + Cl	-28.1
C#CCCC(OC)(OC)c1ccccc1 + ClCl ⇌ C#CCCC(OC)(OC)c1ccccc1Cl + Cl	-26.4